Calculated geometry (gas phase, Å, at the energy minimum):

**NC(=O)[C@@H]1C[C@@H](O)CO1, C5H9NO3**

Rotational constants (GHz): 3.585, 1.139, 0.971

18
C5H9NO3
N -1.88 1.50 0.93
C 0.91 -0.43 1.11
H 1.78 -0.36 1.76
C -1.65 0.95 -0.29
H -1.10 1.76 1.50
C -0.18 0.65 -0.59
C 1.14 -1.30 -0.11
H 0.04 -0.78 1.69
O 0.66 0.86 0.55
O -2.51 0.70 -1.10
H -2.81 1.79 1.15
C 0.02 -0.81 -1.03
O 2.42 -1.09 -0.65
H 2.56 -0.14 -0.71
H 0.13 1.36 -1.36
H -0.90 -1.38 -0.88
H 0.31 -0.90 -2.07
H 1.07 -2.37 0.11

**NC(=O)[C@@H]1C[C@@H]([N+](=O)[O-])CO1, C5H8N2O4**

Rotational constants (GHz): 2.793, 0.678, 0.616

19
C5H8N2O4
C -0.69 0.87 0.92
O 1.12 -2.75 -0.44
O 0.10 2.15 -1.97
N -0.84 -2.59 0.70
C 0.55 1.42 0.22
C 0.12 -2.12 -0.12
O -1.21 -0.07 -0.00
H -0.79 -3.54 1.01
H 1.22 1.95 0.89
O -0.28 3.51 -0.32
H -0.37 -0.80 -1.71
N 0.09 2.44 -0.78
H -1.67 -2.05 0.85
H -0.38 0.39 1.85
C 1.12 0.18 -0.44
H -1.44 1.63 1.12
C -0.11 -0.72 -0.65
H 1.83 -0.30 0.24
H 1.63 0.40 -1.37

**NC(=O)[C@@H]1C[C@H]([N+](=O)[O-])CO1, C5H8N2O4**

Rotational constants (GHz): 1.644, 0.965, 0.873

19
C5H8N2O4
O -0.33 1.20 -0.77
H 2.74 -0.42 -1.83
H 1.08 0.09 -2.01
O -0.63 -2.66 0.60
H -0.43 0.68 2.19
C 0.60 1.03 0.31
C -1.28 -0.44 0.58
H 0.59 -0.67 1.71
H -2.19 1.43 0.13
H -2.11 -0.72 1.23
C 1.91 0.43 -0.19
H 0.84 2.00 0.75
N 1.92 0.02 -1.47
O 2.86 0.35 0.58
O -0.89 -1.74 -1.35
N -0.90 -1.72 -0.13
H -2.11 0.35 -1.28
C -0.08 0.11 1.34
C -1.59 0.67 -0.39

**NC(=O)[C@@H]1C[C@@H](c2ccccc2)CO1, C11H13NO2**

Rotational constants (GHz): 1.792, 0.345, 0.328

27
C11H13NO2
H 1.58 0.68 -1.32
C 1.35 1.18 2.87
H 1.28 2.79 1.50
H 3.13 0.36 2.33
C -0.72 -0.61 -0.82
H -2.11 0.20 -3.81
O 0.53 1.43 3.73
H -2.70 -3.30 -1.41
N 2.46 0.43 3.06
H -0.46 1.97 0.07
H -0.54 1.08 -2.14
C -1.90 -0.38 -2.92
C 1.18 1.71 1.44
H 2.68 0.15 4.00
C -2.51 -1.61 -2.73
C -1.34 -1.84 -0.63
H 2.29 -0.62 -0.36
C -0.14 1.27 0.84
O 2.20 1.21 0.57
H -0.92 1.19 1.59
C -2.23 -2.34 -1.58
C 1.64 0.25 -0.32
C -1.01 0.12 -1.98
H -3.20 -2.00 -3.46
C 0.24 -0.08 0.21
H -1.12 -2.41 0.26
H 0.34 -0.81 1.01

**NC(=O)[C@@H]1CO[C@H](Br)C1, C5H8BrNO2**

Rotational constants (GHz): 1.626, 0.891, 0.740

17
C5H8BrNO2
H -0.84 0.76 -1.79
C 0.60 0.43 0.98
C -0.90 1.15 -0.78
Br 2.27 0.44 -1.35
H 0.36 0.96 1.90
H 1.27 -0.38 1.20
H -1.83 1.69 -0.66
H 0.28 -2.22 1.18
H 1.91 2.14 0.43
C -0.69 -1.35 -0.43
O 0.16 2.10 -0.56
H -0.17 -3.28 -0.11
O -1.16 -1.52 -1.54
C -0.70 0.02 0.24
H -1.53 -0.01 0.95
C 1.21 1.43 0.01
N -0.23 -2.37 0.33

**NC(=O)[C@@H]1CO[C@@H](C(=O)O)C1, C6H9NO4**

Rotational constants (GHz): 2.266, 0.656, 0.604

20
C6H9NO4
O 0.43 -0.35 1.80
C -1.79 -0.15 -1.13
C -0.48 -0.25 -0.37
H -2.60 -0.52 -2.96
H -0.73 1.77 0.32
O -2.78 0.35 -0.63
H 1.08 1.60 1.87
H -0.93 -0.97 -2.82
N -1.77 -0.64 -2.39
C 0.09 1.12 -0.01
C 1.00 0.78 1.16
H 0.63 1.60 -0.82
H -0.63 -1.94 1.04
C 2.42 0.45 0.69
O 2.87 -0.74 1.10
C -0.67 -0.85 1.02
H 2.14 -1.13 1.61
H 0.25 -0.83 -0.93
H -1.61 -0.50 1.44
O 3.07 1.19 0.01